Reaction enthalpies from bond strengths, computed (isolated molecules, 298.15 K, bond dissociation enthalpies in kJ/mol, machine-learned potential, ±1.9 kJ/mol)

O=[N+]([O-])CC=S + hydrogen, [H][H] → CC=S + O=[NH+][O-]: ΔH -46.6 kJ/mol
  broken: C-N in O=[N+]([O-])CC=S 157.5, H-H in hydrogen, [H][H] 435.4
  formed: C-H in CC=S 345.0, N-H in O=[NH+][O-] 294.5

CCC(C)CBr + water, O → OCBr + butane, CCCC: ΔH 57.6 kJ/mol
  broken: C-C in CCC(C)CBr 371.4, O-H in water, O 496.4
  formed: C-O in OCBr 397.4, C-H in butane, CCCC 412.8

C=CC=CCC(C)=O + hydrogen bromide, Br → C=CC=CBr + acetone, CC(C)=O: ΔH 22.1 kJ/mol
  broken: C-C in C=CC=CCC(C)=O 400.3, Br-H in hydrogen bromide, Br 364.7
  formed: C-Br in C=CC=CBr 339.7, C-H in acetone, CC(C)=O 403.2

OCC1CSCC1O + chloromethane, CCl → CC1CSCC1O + OCCl: ΔH -5.8 kJ/mol
  broken: C-C in OCC1CSCC1O 363.2, C-Cl in chloromethane, CCl 349.7
  formed: C-C in CC1CSCC1O 370.6, C-Cl in OCCl 348.1